Isomers (calculated, gas phase, 298.15 K, from a machine-learned potential, ±0.2 kcal/mol)

**C16H17N5O2S**

isomer	enthalpy above the lowest of these (kcal/mol)
Cc1ccc2c(c1NC(=O)Nc1ccnnc1)[C@@H](/C=N\O)CSC2	0.0
Cc1ccc2c(c1NC(=O)Nc1ccnnc1)[C@@H](/C=N/O)CSC2	2.0

**C7H10F3N**

isomer	enthalpy above the lowest of these (kcal/mol)
FC(F)(F)[C@@H]1CCC[C@H]2N[C@@H]12	0.0
FC(F)(F)[C@@H]1CCC[C@@H]2N[C@@H]21	0.7
FC(F)(F)[C@@H]1CCC[C@H]2N[C@H]12	38.4

**C8H16OSi**

isomer	enthalpy above the lowest of these (kcal/mol)
C=CC/C(O)=C/[Si](C)(C)C	0.0
C=CC/C(O)=C\[Si](C)(C)C	1.0

**C9H9NO3**

isomer	enthalpy above the lowest of these (kcal/mol)
C=CCC(=O)O/N=C\c1ccco1	0.0
C=CCC(=O)O/N=C/c1ccco1	1.3